Relaxed molecules: computed positions (Å); atoms in the order of the SMILES, hydrogens last

CC(=O)O/C=C\CF

| atom | x (Å) | y (Å) | z (Å) |
| --- | --- | --- | --- |
| C1 | 1.164 | -1.575 | -1.878 |
| C2 | -0.161 | -1.061 | -1.413 |
| O3 | -1.229 | -1.304 | -1.898 |
| O4 | 0.009 | -0.247 | -0.330 |
| C5 | -1.128 | 0.296 | 0.230 |
| C6 | -1.036 | 1.114 | 1.274 |
| C7 | 0.240 | 1.519 | 1.920 |
| F8 | 0.176 | 1.254 | 3.285 |
| H9 | 1.648 | -2.117 | -1.068 |
| H10 | 1.805 | -0.739 | -2.147 |
| H11 | 1.019 | -2.227 | -2.732 |
| H12 | -2.052 | 0.008 | -0.246 |
| H13 | -1.954 | 1.516 | 1.677 |
| H14 | 1.086 | 0.973 | 1.511 |
| H15 | 0.415 | 2.590 | 1.815 |

Angles: C1–C2–O3 126°, C1–C2–O4 110°, O3–C2–O4 124°, C2–O4–C5 117°, O4–C5–C6 120°, C5–C6–C7 125°, C6–C7–F8 110°

O/C=C\[C@H](O)c1ccc(F)cc1

| atom | x (Å) | y (Å) | z (Å) |
| --- | --- | --- | --- |
| O1 | -2.695 | 2.259 | -0.238 |
| C2 | -2.585 | 1.228 | -1.105 |
| C3 | -1.997 | 0.045 | -0.897 |
| C4 | -1.300 | -0.414 | 0.346 |
| O5 | -1.667 | 0.459 | 1.429 |
| C6 | 0.204 | -0.454 | 0.194 |
| C7 | 0.894 | 0.661 | -0.284 |
| C8 | 2.277 | 0.653 | -0.374 |
| C9 | 2.958 | -0.491 | 0.013 |
| F10 | 4.298 | -0.504 | -0.078 |
| C11 | 2.311 | -1.615 | 0.485 |
| C12 | 0.921 | -1.584 | 0.575 |
| H13 | -2.340 | 1.952 | 0.609 |
| H14 | -3.045 | 1.451 | -2.057 |
| H15 | -2.002 | -0.655 | -1.720 |
| H16 | -1.640 | -1.425 | 0.590 |
| H17 | -1.032 | 0.334 | 2.137 |
| H18 | 0.338 | 1.536 | -0.595 |
| H19 | 2.831 | 1.505 | -0.741 |
| H20 | 2.883 | -2.485 | 0.771 |
| H21 | 0.392 | -2.454 | 0.942 |

Angles: O1–C2–C3 128°, C2–C3–C4 127°, C3–C4–O5 109°, C3–C4–C6 113°, O5–C4–C6 110°, C4–C6–C7 120°, C4–C6–C12 120°, C7–C6–C12 119°, C6–C7–C8 121°, C7–C8–C9 118°, C8–C9–F10 119°, C8–C9–C11 122°, F10–C9–C11 119°, C9–C11–C12 118°, C6–C12–C11 121°